Calculated bonds broken and formed (isolated molecules, 298.15 K, bond dissociation enthalpies in kJ/mol, ±2 kJ/mol):

NC(=O)c1csc(N)n1 + C (methane) -> CNC(=O)c1csc(N)n1 + [H][H] (hydrogen)
Broken: N-H in NC(=O)c1csc(N)n1 484, C-H in C (methane) 438
Formed: N-C in CNC(=O)c1csc(N)n1 412, H-H in [H][H] (hydrogen) 435
ΔH = 922 - 847 = 75 kJ/mol